# Electron affinities of radicals, computed (gas phase, 298.15 K, machine-learned potential, ±0.02 eV)

radical,anion,electron affinity (eV)
O=CC1C[CH]C(=O)C(C(F)(F)F)C1,O=CC1C[CH-]C(=O)C(C(F)(F)F)C1,2.322
O=C[C]1CCC(=O)C(C(F)(F)F)C1,O=C[C-]1CCC(=O)C(C(F)(F)F)C1,2.354
O=CC1CCC(=O)[C](C(F)(F)F)C1,O=CC1CCC(=O)[C-](C(F)(F)F)C1,2.715